Computed vibrations (gas phase, harmonic)

**CC(=O)N[C@H]1[C@H](O)[C@H](C)CC[C@@H]1F, C9H16FNO2**

Vibrational wavenumbers, cm⁻¹: 40, 66, 79, 83, 111, 163, 206, 234, 254, 259, 280, 303, 334, 367, 391, 427, 455, 501, 508, 521, 565, 627, 639, 730, 816, 873, 880, 904, 960, 1001, 1007, 1013, 1022, 1059, 1066, 1079, 1117, 1137, 1147, 1166, 1182, 1217, 1234, 1265, 1280, 1299, 1337, 1345, 1361, 1379, 1392, 1399, 1406, 1413, 1417, 1436, 1448, 1479, 1492, 1496, 1506, 1507, 1522, 1549, 1748, 3030, 3043, 3045, 3052, 3056, 3058, 3072, 3086, 3091, 3107, 3114, 3138, 3139, 3156, 3652, 3828
Zero-point energy: 658.9 kJ/mol
Entropy at 298.15 K (vibrations below 60 cm^-1 counted as 60): 484.5 J/(mol K)
Rotational constants (GHz): 1.182, 0.607, 0.484

**CC(=O)N[C@H]1[C@@H](O)[C@H](C)CC[C@@H]1F, C9H16FNO2**

Vibrational wavenumbers, cm⁻¹: 38, 55, 81, 97, 130, 196, 212, 217, 241, 289, 293, 316, 370, 415, 436, 467, 496, 518, 532, 593, 633, 706, 710, 743, 787, 834, 881, 940, 957, 976, 1002, 1022, 1027, 1049, 1063, 1081, 1101, 1127, 1152, 1173, 1191, 1219, 1246, 1284, 1304, 1318, 1334, 1354, 1368, 1379, 1385, 1398, 1403, 1410, 1420, 1437, 1478, 1488, 1490, 1499, 1505, 1513, 1516, 1570, 1731, 2984, 3035, 3043, 3049, 3058, 3060, 3068, 3092, 3103, 3107, 3111, 3114, 3140, 3160, 3559, 3651
Zero-point energy: 661.1 kJ/mol
Entropy at 298.15 K (vibrations below 60 cm^-1 counted as 60): 474.8 J/(mol K)
Rotational constants (GHz): 1.285, 0.575, 0.497

**COCC(=O)Nc1cccc(C(=O)O)c1, C10H11NO4**

Vibrational wavenumbers, cm⁻¹: 31, 45, 58, 74, 78, 114, 158, 166, 225, 229, 258, 298, 327, 402, 429, 476, 508, 524, 551, 594, 618, 639, 670, 694, 700, 772, 791, 830, 902, 919, 948, 1000, 1010, 1017, 1025, 1038, 1112, 1124, 1164, 1185, 1189, 1204, 1236, 1258, 1270, 1273, 1337, 1352, 1391, 1397, 1464, 1480, 1500, 1502, 1520, 1528, 1592, 1640, 1662, 1760, 1796, 3009, 3014, 3056, 3073, 3154, 3187, 3198, 3228, 3250, 3592, 3779
Zero-point energy: 535.9 kJ/mol
Entropy at 298.15 K (vibrations below 60 cm^-1 counted as 60): 506.7 J/(mol K)
Rotational constants (GHz): 1.126, 0.280, 0.225

**CP(C)C[C@H](CN(C(=O)CS)[C@@H]1CN[C@H](CN)C1)c1ccccn1, C17H29N4OPS**

Vibrational wavenumbers, cm⁻¹: 16, 22, 30, 38, 40, 48, 56, 67, 85, 88, 95, 112, 139, 164, 182, 184, 191, 199, 214, 216, 219, 230, 236, 272, 276, 287, 305, 351, 380, 391, 408, 419, 443, 456, 472, 515, 566, 582, 583, 615, 630, 643, 683, 699, 728, 740, 759, 768, 768, 779, 799, 820, 826, 841, 848, 861, 884, 903, 905, 919, 938, 947, 964, 971, 981, 998, 1010, 1012, 1016, 1024, 1042, 1058, 1067, 1069, 1079, 1095, 1105, 1114, 1125, 1152, 1163, 1174, 1189, 1195, 1214, 1227, 1233, 1243, 1256, 1272, 1284, 1292, 1302, 1315, 1317, 1320, 1330, 1333, 1338, 1353, 1375, 1384, 1390, 1405, 1411, 1436, 1452, 1455, 1462, 1467, 1470, 1476, 1477, 1481, 1491, 1508, 1510, 1516, 1524, 1531, 1618, 1640, 1661, 1685, 2702, 2917, 2973, 3000, 3008, 3021, 3023, 3063, 3069, 3073, 3077, 3080, 3080, 3081, 3109, 3110, 3110, 3124, 3126, 3126, 3138, 3143, 3166, 3185, 3198, 3211, 3507, 3540, 3595
Zero-point energy: 1187.2 kJ/mol
Entropy at 298.15 K (vibrations below 60 cm^-1 counted as 60): 736.5 J/(mol K)
Rotational constants (GHz): 0.313, 0.120, 0.102

**CP(C)C[C@H](CN(C(=O)CS)[C@@H]1CN[C@@H](CN)C1)c1ccccn1, C17H29N4OPS**

Vibrational wavenumbers, cm⁻¹: 20, 27, 35, 38, 45, 53, 57, 64, 71, 98, 108, 121, 138, 145, 156, 181, 183, 195, 198, 213, 218, 227, 238, 260, 265, 307, 312, 325, 376, 384, 409, 410, 438, 467, 509, 543, 568, 589, 618, 626, 633, 647, 683, 693, 724, 737, 759, 762, 779, 800, 814, 830, 836, 846, 860, 878, 893, 895, 902, 905, 913, 931, 953, 966, 969, 973, 983, 1000, 1012, 1013, 1013, 1052, 1069, 1076, 1081, 1094, 1105, 1115, 1121, 1139, 1155, 1164, 1177, 1204, 1216, 1228, 1236, 1251, 1255, 1267, 1272, 1294, 1302, 1316, 1318, 1320, 1331, 1341, 1348, 1354, 1365, 1374, 1390, 1401, 1405, 1419, 1449, 1465, 1468, 1473, 1474, 1476, 1477, 1482, 1486, 1499, 1501, 1502, 1510, 1522, 1619, 1639, 1662, 1705, 2707, 3010, 3017, 3022, 3024, 3038, 3042, 3050, 3056, 3069, 3072, 3078, 3087, 3093, 3109, 3110, 3110, 3126, 3127, 3128, 3159, 3164, 3171, 3187, 3200, 3213, 3484, 3521, 3604
Zero-point energy: 1187.8 kJ/mol
Entropy at 298.15 K (vibrations below 60 cm^-1 counted as 60): 739.6 J/(mol K)
Rotational constants (GHz): 0.256, 0.121, 0.110

**Cc1ccc(CC(=S)OCC=O)cc1, C11H12O2S**

Vibrational wavenumbers, cm⁻¹: 7, 23, 27, 40, 64, 87, 156, 183, 229, 278, 326, 341, 346, 394, 412, 447, 476, 507, 625, 633, 651, 711, 743, 768, 782, 834, 852, 859, 926, 963, 985, 1010, 1041, 1056, 1064, 1066, 1095, 1129, 1151, 1203, 1221, 1242, 1252, 1267, 1297, 1326, 1333, 1349, 1380, 1413, 1419, 1445, 1466, 1480, 1497, 1502, 1554, 1625, 1664, 1791, 2949, 3041, 3068, 3082, 3108, 3129, 3142, 3146, 3170, 3171, 3185, 3188
Zero-point energy: 540.7 kJ/mol
Entropy at 298.15 K (vibrations below 60 cm^-1 counted as 60): 503.3 J/(mol K)
Rotational constants (GHz): 0.973, 0.343, 0.310